Enthalpies of isomers, calculated (isolated molecules, 298.15 K):

**C2H5FN2OS (±0.3 kcal/mol)**

{"isomer": "ONC(=S)NCF", "enthalpy_above_the_lowest_of_these_kcal_per_mol": 0.0}
{"isomer": "OCNC(=S)NF", "enthalpy_above_the_lowest_of_these_kcal_per_mol": 11.0}
{"isomer": "CONC(=S)NF", "enthalpy_above_the_lowest_of_these_kcal_per_mol": 60.0}

**C13H17P (±0.6 kcal/mol)**

{"isomer": "CP(C)[C@@H]1CCC=C1c1ccccc1", "enthalpy_above_the_lowest_of_these_kcal_per_mol": 0.0}
{"isomer": "CP(C)[C@@H]1C[C@H]1/C=C/c1ccccc1", "enthalpy_above_the_lowest_of_these_kcal_per_mol": 20.7}
{"isomer": "CP(C)[C@H]1[C@@H]2[C@@H](Cc3ccccc3)[C@@H]21", "enthalpy_above_the_lowest_of_these_kcal_per_mol": 42.9}

**C15H24N4OSi (±0.3 kcal/mol)**

{"isomer": "C[Si](C)(CC(=O)N[C@@H]1CC[C@@H]2NCC[C@@H]21)c1ccnnc1", "enthalpy_above_the_lowest_of_these_kcal_per_mol": 0.0}
{"isomer": "C[Si](C)(CC(=O)N[C@@H]1CC[C@H]2NCC[C@H]21)c1ccnnc1", "enthalpy_above_the_lowest_of_these_kcal_per_mol": 1.5}
{"isomer": "C[Si](C)(CC(=O)N[C@@H]1CC[C@H]2NCC[C@@H]21)c1ccnnc1", "enthalpy_above_the_lowest_of_these_kcal_per_mol": 12.6}
{"isomer": "C[Si](C)(CC(=O)N[C@@H]1CC[C@@H]2NCC[C@H]21)c1ccnnc1", "enthalpy_above_the_lowest_of_these_kcal_per_mol": 12.7}

**C11H15NO3 (±0.2 kcal/mol)**

{"isomer": "CC(=O)C[C@@H](O)[C@H](O)c1ccc(N)cc1", "enthalpy_above_the_lowest_of_these_kcal_per_mol": 0.0}
{"isomer": "CC(=O)C[C@@H](O)[C@@H](O)c1ccc(N)cc1", "enthalpy_above_the_lowest_of_these_kcal_per_mol": 1.0}

**C4H13N3OSi (±0.4 kcal/mol)**

{"isomer": "C[Si](C)(C)NC(=O)NN", "enthalpy_above_the_lowest_of_these_kcal_per_mol": 0.0}
{"isomer": "NCCNC(=O)[C@@H](N)[SiH3]", "enthalpy_above_the_lowest_of_these_kcal_per_mol": 43.8}

**C8H16NOP (±0.2 kcal/mol)**

{"isomer": "CC(C)CC(=O)/N=C/P(C)C", "enthalpy_above_the_lowest_of_these_kcal_per_mol": 0.0}
{"isomer": "CC(C)CC(=O)/N=C\\P(C)C", "enthalpy_above_the_lowest_of_these_kcal_per_mol": 1.1}

**C6H10FNO3 (±0.2 kcal/mol)**

{"isomer": "O=C(CCF)O/N=C/CCO", "enthalpy_above_the_lowest_of_these_kcal_per_mol": 0.0}
{"isomer": "O=C(CCF)O/N=C\\CCO", "enthalpy_above_the_lowest_of_these_kcal_per_mol": 2.1}

**C7H14N2O4S (±0.2 kcal/mol)**

{"isomer": "C[C@@H]1CCC[C@H]1[C@@H]([N+](=O)[O-])S(N)(=O)=O", "enthalpy_above_the_lowest_of_these_kcal_per_mol": 0.0}
{"isomer": "C[C@@H]1CCC[C@H]1[C@H]([N+](=O)[O-])S(N)(=O)=O", "enthalpy_above_the_lowest_of_these_kcal_per_mol": 0.3}
{"isomer": "C[C@@H]1CCC[C@@H]1[C@@H]([N+](=O)[O-])S(N)(=O)=O", "enthalpy_above_the_lowest_of_these_kcal_per_mol": 0.6}
{"isomer": "C[C@@H]1CCC[C@@H]1[C@H]([N+](=O)[O-])S(N)(=O)=O", "enthalpy_above_the_lowest_of_these_kcal_per_mol": 0.6}